Calculated positions (Å), displacements from the relaxed shape (Å), forces (kJ/mol/Å, ±0.9) and work on the way back, half of force times distance (kJ/mol), distorted molecules. Atoms in the order of the SMILES, hydrogens last

# NCCC[C@H](Cl)Oc1ccccc1

atom  x (Å)   y (Å)   z (Å)   dx (Å)  dy (Å)  dz (Å)  Fx (kJ/mol/Å)  Fy (kJ/mol/Å)  Fz (kJ/mol/Å)  work (kJ/mol)
N1    3.283   -1.400  2.671   -0.016  0.007   0.010   -68.0          -108.5         -152.1         0.6
C2    1.992   -0.838  2.979   -0.022  -0.036  -0.029  6.7            127.7          150.6          4.6
C3    1.160   -0.631  1.747   0.004   -0.007  -0.017  -29.4          -3.7           32.4           0.3
C4    1.806   0.354   0.777   0.037   -0.016  -0.009  -244.5         90.1           29.5           5.4
C5    0.963   0.402   -0.496  -0.019  -0.049  0.001   42.3           233.1          129.8          6.0
Cl6   1.811   1.561   -1.634  -0.001  -0.029  0.002   -18.3          -17.9          1.7            -0.3
O7    -0.319  0.891   -0.168  -0.021  -0.003  0.035   102.9          -57.8          -65.0          2.1
C8    -1.305  0.706   -1.112  -0.004  0.014   0.008   83.9           -12.2          58.9           0.0
C9    -1.117  0.290   -2.399  -0.017  0.047   0.021   130.1          -99.1          -131.4         4.8
C10   -2.210  0.053   -3.235  -0.003  -0.014  0.016   31.5           81.1           140.0          -0.5
C11   -3.476  0.322   -2.803  0.014   -0.017  -0.004  -28.6          43.2           87.5           0.7
C12   -3.639  0.789   -1.496  0.034   -0.008  0.000   -87.9          -3.8           5.0            1.5
C13   -2.563  0.945   -0.650  0.022   -0.029  0.008   -106.5         37.8           -30.1          1.8
H14   3.139   -2.380  2.397   -0.030  -0.001  -0.019  36.4           51.0           16.6           0.7
H15   3.905   -1.388  3.433   -0.019  0.004   -0.022  65.1           0.8            99.6           1.7
H16   2.178   0.158   3.433   -0.036  -0.019  -0.013  -6.3           -36.7          -20.1          -0.6
H17   1.432   -1.380  3.765   -0.018  -0.003  0.015   5.7            -7.5           -42.7          0.4
H18   1.055   -1.614  1.284   0.023   -0.017  0.008   -24.5          1.4            -27.2          0.4
H19   0.160   -0.279  2.070   0.000   0.010   0.015   44.9           -21.4          -37.8          0.4
H20   1.795   1.387   1.202   -0.003  0.019   -0.027  14.7           -76.3          -22.6          0.4
H21   2.783   0.069   0.545   -0.008  -0.011  -0.006  142.7          -36.6          -33.6          0.3
H22   0.958   -0.514  -0.997  0.005   -0.011  0.026   -33.4          -135.7         -80.5          0.4
H23   -0.111  0.074   -2.799  -0.001  0.015   0.005   -67.1          27.6           32.7           -0.3
H24   -2.060  -0.230  -4.214  -0.009  0.046   0.050   45.2           -68.6          -181.7         6.3
H25   -4.315  0.246   -3.454  0.023   0.042   0.000   -44.1          -18.1          -31.0          0.9
H26   -4.636  1.026   -1.127  0.031   0.011   0.005   23.9           -5.9           -10.7          -0.3
H27   -2.678  1.336   0.326   0.026   0.010   -0.031  -17.5          15.7           82.1           1.4

Sum of the work: 39.2 kJ/mol. Energy above the relaxed shape: 38.6 kJ/mol

# CC#C/C=C/C=C/C=C\c1ccc([N+](=O)[O-])cc1

atom  x (Å)   y (Å)   z (Å)   dx (Å)  dy (Å)  dz (Å)  Fx (kJ/mol/Å)  Fy (kJ/mol/Å)  Fz (kJ/mol/Å)  work (kJ/mol)
C1    -0.736  -6.798  2.336   0.015   -0.002  0.051   0.6            50.0           -231.0         5.9
C2    -0.656  -5.810  1.166   -0.151  -0.010  -0.082  196.2          309.6          -188.3         8.6
C3    -0.335  -4.802  0.382   -0.036  0.166   -0.013  -329.2         -1154.8        1106.3         97.1
C4    -0.171  -4.044  -0.566  -0.122  -0.025  0.065   374.4          777.6          -1048.0        66.6
C5    -0.061  -2.610  -0.407  0.043   0.073   0.041   85.5           -533.3         -647.9         30.9
C6    0.199   -1.746  -1.484  0.045   -0.007  0.020   -33.9          -26.1          -2.5           0.7
C7    0.129   -0.380  -1.281  0.021   0.019   0.057   71.3           -346.7         -458.0         15.6
C8    0.233   0.423   -2.426  -0.105  -0.104  -0.003  88.2           456.0          67.5           28.4
C9    0.327   1.810   -2.375  -0.051  -0.063  -0.024  7.6            31.9           93.8           2.3
C10   0.315   2.673   -1.053  0.021   -0.024  0.087   -528.9         329.9          -1168.1        60.3
C11   0.985   2.384   -0.046  0.048   0.042   -0.099  370.1          -122.5         1138.3         50.0
C12   0.808   3.144   1.241   -0.042  -0.006  0.063   -56.7          96.9           -581.1         17.4
C13   0.106   4.414   1.042   -0.010  0.092   -0.058  825.4          -779.2         1397.4         80.5
N14   -0.030  5.190   2.270   -0.051  0.010   -0.014  493.7          -527.8         251.7          17.0
O15   0.613   4.777   3.312   0.008   -0.041  0.017   -152.4         71.5           -206.4         3.8
O16   -0.604  6.163   2.189   0.034   -0.042  -0.002  -372.5         603.8          16.9           19.0
C17   -0.467  4.724   0.073   0.050   0.004   0.142   -639.1         186.9          -1788.8        142.6
C18   -0.353  3.967   -1.292  0.061   0.062   -0.107  213.2          -225.6         739.5          40.1
H19   -0.932  -7.810  1.986   0.056   -0.048  0.144   -47.0          13.5           -35.9          4.2
H20   -1.564  -6.441  2.896   0.021   0.055   -0.021  -44.4          -6.0           98.4           1.7
H21   0.169   -6.962  2.894   0.043   -0.044  -0.023  45.4           80.7           35.6           1.2
H22   0.252   -4.518  -1.694  0.054   -0.110  -0.082  -144.8         134.3          300.4          23.6
H23   -0.265  -2.363  0.485   0.085   -0.072  -0.047  -132.3         254.3          618.3          29.3
H24   0.333   -2.282  -2.491  -0.066  -0.141  -0.009  -2.0           133.0          140.7          9.9
H25   -0.123  0.009   -0.401  0.020   0.012   -0.039  -77.5          135.5          334.3          6.5
H26   0.481   0.145   -3.400  0.038   0.065   0.006   -12.5          -157.9         -120.8         5.7
H27   0.441   2.403   -3.336  -0.015  -0.020  -0.054  -18.9          -82.1          129.1          2.5
H28   1.574   1.475   0.093   0.038   0.031   0.004   -18.3          20.7           -46.7          0.1
H29   1.337   2.900   2.087   -0.010  0.008   -0.013  81.5           -37.5          168.3          1.7
H30   -1.014  5.559   -0.111  0.055   -0.086  -0.022  -138.3         244.2          41.3           14.8
H31   -0.854  4.180   -2.162  0.043   -0.020  -0.056  -104.5         69.5           -154.3         -1.4

Sum of the work: 786.9 kJ/mol. Energy above the relaxed shape: 754.3 kJ/mol